**Geometry, calculated (gas phase, Å, at the energy minimum)**

27
C7H14N2O4
H -1.3350 -0.7507 -2.2300
C -0.2350 0.2341 -0.2796
H -4.7022 -2.7968 -0.3791
H 3.3582 0.7004 0.6448
N 0.5997 0.4925 0.7498
O -1.7262 -3.8201 -0.2881
H 0.9814 1.8534 2.2595
H -0.7781 -2.4491 -1.9140
C -3.9335 -3.0863 0.3327
C -1.1745 -1.5314 -1.4967
H 1.0697 -0.2935 1.1610
O -2.4362 -1.7684 -0.9040
H 2.9317 3.1268 -1.1449
H -3.9868 -2.3974 1.1740
H 3.3242 1.6574 2.1448
N 2.1077 2.4308 0.6343
H 0.0548 2.4645 0.8741
C 2.0629 2.5615 -0.8125
H -4.0915 -4.1014 0.6776
C -2.5810 -2.9777 -0.2996
O -0.8741 1.0461 -0.9029
H 2.0697 1.5897 -1.3250
H 4.1807 2.2622 0.7247
O -0.2480 -1.1114 -0.5263
C 0.9028 1.8543 1.1737
C 3.2986 1.7183 1.0571
H 1.1600 3.0924 -1.1054

Structure: CC(=O)OCOC(=O)NCN(C)C

28
C8H15NO4
H 1.3583 0.4840 1.9161
O -1.3684 0.2778 -1.6267
C -3.5598 0.2911 0.4667
H 0.3708 1.9588 0.3635
C 0.6671 -1.5791 0.2630
H 3.8347 -0.5753 -0.6985
H -0.2106 -1.1122 0.7102
C 3.0040 -1.2706 -0.5643
H 0.9912 -2.3857 0.9223
H 2.2157 1.2114 -1.0614
C -3.2244 1.5509 -0.2981
O -1.8720 1.8976 -0.1219
H -3.8134 2.3738 0.0984
H 2.7456 -1.6843 -1.5401
H 3.3491 -2.0892 0.0676
C -1.0107 1.0801 -0.7970
H 1.0714 0.1161 -1.8404
O -2.8066 -0.3205 1.1704
H -3.4696 1.3998 -1.3473
N 0.2548 1.3375 -0.4158
C 1.8019 -0.5774 0.0703
H -5.0011 -0.8554 0.7708
C 1.3702 0.5432 -0.8844
C 2.2066 0.0114 1.4192
H 3.0004 0.7526 1.3038
O -4.8448 -0.0496 0.2631
H 0.3651 -2.0136 -0.6900
H 2.5744 -0.7733 2.0806

Structure: CC(C)(C)CNC(=O)OCC(=O)O

29
C8H16N2O3
C -1.9272 2.7526 0.3649
C 1.3740 -3.6539 -0.6378
O 1.9569 -1.5706 0.5539
H 3.0039 -3.2895 0.6606
H -1.9080 1.0508 -1.7786
H 1.8536 0.7226 0.5830
C -1.3948 0.6659 -0.8966
H -0.8439 0.7444 1.7885
H -0.6151 -0.0166 -1.2370
H 0.2550 2.1249 1.7648
N 0.1236 -3.2557 -0.9693
H -2.1095 0.0957 -0.3028
C -0.8084 1.8183 -0.0863
C 0.1934 2.5922 -0.9385
H -0.3217 -3.7299 -1.7338
H 1.4228 -3.3374 1.4929
O 2.0134 -4.4777 -1.2635
C 1.9612 -3.0005 0.6081
C -0.1226 1.2854 1.1780
N 0.9759 0.3770 0.9252
O -0.1783 -1.5497 1.3178
H 0.6360 3.4155 -0.3747
C 0.8254 -0.9593 0.9658
H 0.9960 1.9444 -1.2941
H -0.4243 -2.7338 -0.3040
H -2.6536 2.2223 0.9822
H -0.2983 3.0130 -1.8159
H -1.5327 3.5884 0.9452
H -2.4528 3.1613 -0.4982

Structure: CC(C)(C)CNC(=O)OCC(N)=O

32
C10H19NO2
H -3.6896 -0.4725 1.6327
C 4.0409 -0.6332 0.0362
H 5.9202 0.4996 0.4231
H -1.7723 0.1996 -2.1669
C -2.6879 -0.4005 -0.2937
C -3.5930 -1.4502 -0.9312
H -0.5883 0.0468 1.7897
H -0.9321 -1.6125 -0.6223
H -1.6596 1.4140 -0.8966
H 2.7158 2.4640 0.9041
N -0.4570 -0.2703 0.8475
C 3.7426 0.5839 0.8643
C -3.4146 0.2622 0.8731
O 1.3548 0.9887 1.0139
C 2.6006 1.4685 0.4803
H -4.5031 -0.9886 -1.3150
H 3.9300 0.5106 1.9267
O 0.9501 -0.1076 -0.9377
C -2.3058 0.6509 -1.3306
H -3.8824 -2.2131 -0.2062
H -3.2002 1.1440 -1.7138
C 0.6448 0.1725 0.2005
H 4.9054 1.1652 -0.9327
H -4.3287 0.7463 0.5281
H -3.0893 -1.9449 -1.7628
H -1.7319 -1.8976 0.9259
H 4.4064 -1.5084 0.5503
C 4.9468 0.5632 -0.0368
H -2.7938 1.0275 1.3410
H 2.5181 1.5404 -0.6028
H 3.3874 -0.8231 -0.8010
C -1.4342 -1.1255 0.2127

Structure: CC(C)(C)CNC(=O)OCC1CC1

25
C7H14ClNO2
H -1.7094 -0.3962 2.0425
N 0.9370 0.0214 -0.9350
C -1.0095 -2.0720 -0.0072
H 0.0271 -2.2365 0.2913
H -0.7098 -0.3640 -2.1272
C 1.6242 1.0429 -0.3932
C 3.7143 1.5721 0.4904
H 4.7468 1.4030 0.2166
Cl 3.5735 1.2508 2.2411
O 2.9417 0.6748 -0.2458
H -3.0599 0.6569 -0.5308
H -3.4557 -0.8635 0.2717
H -0.0430 -0.0469 1.5863
H -1.1736 -2.5557 -0.9722
H 1.4317 -0.8418 -1.0650
C -0.4915 0.0931 -1.1600
H -3.0114 -0.8608 -1.4359
H -1.3056 1.1346 1.2508
C -1.3392 -0.5833 -0.0756
C -2.8024 -0.4012 -0.4683
O 1.1951 2.1287 -0.0930
H -0.7468 1.1501 -1.2200
H 3.3919 2.5937 0.3301
H -1.6426 -2.5682 0.7285
C -1.0829 0.0680 1.2799

Structure: CC(C)(C)CNC(=O)OCCl

26
C7H15NO3
H 0.2286 0.6221 3.1815
H -0.0768 2.3021 2.7257
H -2.5769 1.7913 1.0008
C 1.1398 -0.6780 -1.2640
H -2.1476 -0.6246 1.6488
H -1.7661 1.5103 -0.5339
H -1.4191 1.2535 3.1843
H 1.2970 -2.0163 -4.1665
H 0.3988 1.1669 -1.5556
H -0.4984 -1.2670 1.6390
C -1.1794 -0.5708 1.1496
C -0.6386 0.8545 1.2061
O 0.9781 -0.8092 -2.5996
H 1.4310 0.2567 1.0569
O 1.5733 -1.5623 -0.5497
H 1.1308 1.9419 0.6267
C -1.6062 1.8035 0.5046
O 0.5974 -3.1165 -2.6450
C -0.4641 1.2839 2.6597
H 2.4429 -2.2289 -2.7995
C 1.4031 -2.0879 -3.0909
C 0.7421 0.9250 0.5425
H 0.8005 -3.2242 -1.7092
H -1.2331 2.8293 0.5218
N 0.7575 0.5461 -0.8539
H -1.3147 -0.9016 0.1198

Structure: CC(C)(C)CNC(=O)OCO